Conformers of C=C[C@H](O)N/C=C\COC (computed, gas phase, atoms numbered as in the SMILES, hydrogens last, from a machine-learned potential, ±0.1 kcal/mol):

| conformer | shape | energy above the lowest (kcal/mol) |
| --- | --- | --- |
| 1 | C1-C2-C3-O4 -8°; C2-C3-O4-H15 -64°; C2-C3-N5-C6 -170°; C3-N5-C6-C7 -156°; C6-C7-C8-O9 -35°; hydrogen bond N5-H···O9 2.14 Å | 0.00 |
| 2 | C1-C2-C3-O4 146°; C2-C3-O4-H15 160°; C2-C3-N5-C6 -178°; C3-N5-C6-C7 29°; C6-C7-C8-O9 -76°; hydrogen bond O4-H···O9 1.92 Å | 0.06 |
| 3 | C1-C2-C3-O4 1°; C2-C3-O4-H15 -170°; C2-C3-N5-C6 -167°; C3-N5-C6-C7 -148°; C6-C7-C8-O9 23°; hydrogen bond N5-H···O9 2.05 Å | 0.35 |
| 4 | C1-C2-C3-O4 -130°; C2-C3-O4-H15 161°; C2-C3-N5-C6 175°; C3-N5-C6-C7 32°; C6-C7-C8-O9 -79°; hydrogen bond O4-H···O9 1.90 Å | 1.01 |
| 5 | C1-C2-C3-O4 -118°; C2-C3-O4-H15 -73°; C2-C3-N5-C6 -169°; C3-N5-C6-C7 160°; C6-C7-C8-O9 -46°; hydrogen bond N5-H···O9 2.09 Å | 1.16 |